Calculated bonds broken and formed (isolated molecules, 298.15 K, bond dissociation enthalpies in kcal/mol, machine-learned potential, ±0.5 kcal/mol)

CC(CCCO)N(C)C + F -> CC(CF)N(C)C + CCO
Broken: C-C in CC(CCCO)N(C)C 92.1, F-H in F 136.3
Formed: C-F in CC(CF)N(C)C 112.0, C-H in CCO 101.9
ΔH = 228.4 - 213.9 = 14.5 kcal/mol

CC(CCCO)[N+](=O)[O-] + Br -> CC(CCCBr)[N+](=O)[O-] + O
Broken: C-O in CC(CCCO)[N+](=O)[O-] 95.3, Br-H in Br 87.2
Formed: C-Br in CC(CCCBr)[N+](=O)[O-] 71.6, O-H in O 118.6
ΔH = 182.5 - 190.2 = -7.7 kcal/mol